Calculated positions (Å) and forces (eV/Å, ±0.009), distorted molecules. Atoms in the order of the SMILES, hydrogens last

**Cc1ccc([C@H]2CC[C@@H](C)CC2)cc1**

Energy above the relaxed shape: 0.796 eV

34
positions, forces
C -5.112 -1.023 -0.815 0.576 3.043 -0.239
C -3.681 -0.597 -0.443 -3.452 0.054 -0.149
C -3.475 0.448 0.407 0.124 0.839 0.999
C -2.176 0.808 0.718 1.088 2.241 1.778
C -1.039 0.220 0.212 -1.104 -2.861 -2.476
C 0.353 0.619 0.513 -0.096 0.121 0.142
C 1.108 -0.502 1.198 1.001 -0.573 0.746
C 2.553 -0.066 1.600 -0.889 0.284 -2.025
C 3.332 0.469 0.375 -0.291 -0.927 -0.255
C 3.700 -0.660 -0.628 -1.091 -1.565 3.004
C 2.521 1.536 -0.296 0.181 1.183 -2.312
C 1.120 1.120 -0.716 0.257 -1.282 0.593
C -1.304 -0.896 -0.706 -1.411 2.640 2.103
C -2.633 -1.236 -0.984 2.949 -2.233 -1.749
H -5.784 -0.808 0.010 -0.116 -0.078 0.013
H -5.466 -0.427 -1.708 0.344 -0.626 0.917
H -5.142 -2.024 -1.061 -0.142 -2.119 -0.471
H -4.287 0.995 0.895 0.155 -0.315 -0.326
H -1.966 1.654 1.447 -0.612 -0.968 -0.886
H 0.275 1.432 1.220 0.156 0.547 0.288
H 1.151 -1.362 0.510 -0.016 0.127 0.360
H 0.608 -0.826 2.137 0.011 0.127 -0.719
H 2.455 0.723 2.311 0.051 0.588 0.708
H 3.096 -0.870 2.019 0.452 -0.914 0.654
H 4.261 0.919 0.707 0.261 0.030 0.174
H 4.290 -0.302 -1.397 1.016 0.737 -1.720
H 4.308 -1.417 -0.052 -0.546 0.590 -0.688
H 2.803 -1.202 -1.004 0.671 0.507 0.088
H 3.026 1.894 -1.249 -0.212 -0.402 1.059
H 2.444 2.425 0.314 -0.016 0.254 0.450
H 0.581 1.910 -1.177 -0.396 0.967 -0.303
H 1.162 0.334 -1.485 0.038 0.003 0.294
H -0.515 -1.424 -1.129 1.226 -0.867 -0.749
H -2.765 -2.097 -1.686 -0.164 0.846 0.693

**N#Cc1ccc(C[C@@H](O)c2cccs2)cc1**

Energy above the relaxed shape: 8.194 eV

27
positions, forces
N -2.435 3.201 -3.952 3.202 -5.621 7.614
C -2.019 2.378 -2.971 -5.676 12.175 -12.186
C -1.700 1.322 -2.379 3.764 -10.678 7.062
C -0.241 0.697 -2.435 -6.760 17.043 -12.371
C 0.080 -0.091 -1.667 5.444 -17.115 14.151
C -0.885 -0.846 -0.724 4.200 -0.884 -0.496
C -0.258 -2.022 0.163 -9.037 5.410 4.342
C -0.015 -1.427 1.583 4.444 0.203 1.692
O 0.428 -2.528 2.472 -0.526 0.396 1.275
C 1.331 -0.510 1.550 -9.535 1.993 0.665
C 1.073 0.858 1.612 3.441 -0.230 0.444
C 2.365 1.510 1.528 -3.277 4.060 0.189
C 3.335 0.663 1.339 3.397 -0.529 -1.040
S 2.815 -0.939 1.293 4.291 -2.129 -0.793
C -2.166 -0.425 -0.649 1.362 -4.627 3.096
C -2.530 0.549 -1.402 -3.728 8.280 -6.035
H 0.411 1.427 -3.008 -0.487 -1.615 0.273
H 1.103 -0.661 -1.562 -1.589 1.809 -0.514
H 0.457 -2.527 -0.194 5.583 -3.463 -2.723
H -1.107 -2.669 0.512 0.546 -0.107 -1.277
H -0.875 -0.892 2.121 1.124 -0.513 -1.473
H 0.667 -2.188 3.409 -0.739 -0.456 -2.670
H 0.232 1.416 1.908 -1.269 -0.065 -0.005
H 2.509 2.654 1.525 -0.231 -2.086 0.070
H 4.312 0.990 1.027 0.349 -0.523 0.317
H -2.868 -0.951 -0.018 -0.106 0.084 0.083
H -3.618 0.946 -1.411 1.812 -0.810 0.308

**NC(=O)CN(C=O)CCF**

Energy above the relaxed shape: 1.825 eV

19
positions, forces
N -0.796 -0.730 -2.233 -7.028 3.212 4.281
C -0.184 -1.345 -1.273 4.129 -0.057 1.522
O 0.896 -1.912 -1.446 -0.304 -0.629 0.083
C -0.648 -1.133 0.170 -3.381 -2.585 0.017
N -0.582 0.148 0.784 1.821 0.327 -0.269
C -1.367 1.133 0.408 -4.654 0.827 -1.886
O -2.416 1.032 -0.320 2.856 -0.403 1.115
C 0.603 0.502 1.515 3.459 -5.251 -3.208
C 1.953 0.709 0.589 -5.209 -1.388 -0.590
F 1.641 1.728 -0.287 0.521 0.336 0.218
H -0.495 -0.601 -3.106 1.732 0.194 -3.757
H -1.659 -0.080 -1.855 2.606 -1.959 -1.488
H -1.789 -1.363 0.114 1.685 0.141 0.404
H -0.165 -1.916 0.821 -0.396 0.994 -0.788
H -1.220 2.110 0.845 0.655 0.159 0.361
H 0.843 -0.326 2.212 -0.170 0.510 -0.219
H 0.461 1.330 1.993 -0.940 4.863 2.938
H 2.062 -0.186 -0.010 0.440 -0.188 0.036
H 2.723 0.898 1.235 2.178 0.894 1.231

**CCCOOC(C)=O**

Energy above the relaxed shape: 5.523 eV

18
positions, forces
C -0.045 2.776 -1.547 -15.600 -2.507 0.584
C -0.394 1.135 -1.641 2.058 4.757 -1.745
C 0.313 0.480 -0.603 -4.677 -1.355 4.964
O 0.163 -0.865 -0.814 -0.617 -3.458 0.897
O 0.560 -1.587 0.511 5.439 0.410 -3.999
C -0.230 -1.931 1.455 -9.077 8.458 -7.325
C 0.315 -2.690 2.329 6.414 -6.588 10.722
O -1.364 -1.445 1.388 0.019 -1.212 1.414
H 0.850 3.007 -1.512 8.297 2.185 0.441
H -0.760 3.331 -2.419 2.563 -1.485 2.097
H -0.813 3.058 -0.543 2.952 -0.225 -2.469
H -1.393 0.867 -1.816 -1.310 0.002 0.297
H 0.164 0.960 -2.504 0.545 -0.949 -2.024
H 1.242 0.709 -0.402 5.123 1.488 -0.003
H -0.162 0.597 0.417 -0.088 0.703 -0.939
H -0.059 -3.759 2.191 0.579 1.341 0.490
H 1.554 -2.696 2.289 -3.403 -0.077 0.013
H 0.009 -2.268 3.498 0.783 -1.487 -3.412

**COOCc1ccc(C)cc1**

Energy above the relaxed shape: 10.245 eV

23
positions, forces
C 2.697 -0.664 -1.110 -3.727 2.627 -6.433
O 2.879 0.553 -0.497 0.904 1.090 -7.264
O 3.084 0.223 0.724 -2.318 2.565 8.248
C 1.831 1.250 1.269 -1.007 -18.326 5.110
C 0.530 0.545 0.921 4.819 4.636 -1.087
C 0.029 -0.536 1.325 -4.356 -8.938 4.941
C -1.318 -1.110 0.876 2.043 4.794 -1.504
C -2.201 -0.486 0.016 5.133 6.434 -2.302
C -3.383 -0.855 -0.776 8.708 -16.648 6.342
C -1.502 0.984 -0.561 1.156 -5.727 4.087
C -0.163 1.225 0.056 -7.211 6.236 -9.313
H 1.580 -0.897 -1.056 1.777 -0.706 0.135
H 2.953 -0.480 -2.312 -1.063 -0.101 2.692
H 3.433 -1.320 -0.947 2.206 -2.863 1.741
H 1.918 2.069 0.999 2.041 13.471 -4.768
H 1.789 0.987 2.269 1.198 0.753 2.506
H 0.504 -1.076 2.244 -0.766 0.619 -1.977
H -1.830 -1.857 1.264 -0.897 -4.286 2.640
H -3.830 -1.705 0.022 -0.217 2.326 -2.171
H -2.920 -1.664 -1.505 -1.499 2.276 0.452
H -3.865 -0.161 -0.993 -8.114 10.400 -4.014
H -2.057 1.295 -1.445 0.789 1.001 0.327
H 0.166 2.187 -0.517 0.400 -1.633 1.611

**CC(=O)C1=C[C@@H]1[N+](=O)[O-]**

Energy above the relaxed shape: 0.389 eV

14
positions, forces
C -0.456 1.672 -1.084 0.000 -0.017 -0.005
C -1.265 0.431 -0.862 -0.015 -0.037 0.000
O -2.411 0.286 -1.214 -0.007 0.014 -0.011
C -0.569 -0.662 -0.141 -0.003 0.041 0.026
C -0.603 -1.700 0.635 -0.001 0.000 0.052
C 0.744 -1.181 0.307 0.197 -0.339 -0.386
N 1.470 -0.407 1.360 3.888 -4.671 -4.672
O 2.680 -0.557 1.407 0.881 -0.364 -0.266
O 0.866 0.266 2.026 -4.885 5.361 5.319
H 0.414 1.434 -1.696 0.011 0.002 -0.004
H -1.062 2.427 -1.573 -0.005 0.010 0.004
H -0.087 2.039 -0.126 -0.001 0.015 -0.003
H -1.136 -2.422 1.223 -0.005 0.005 -0.029
H 1.469 -1.683 -0.318 -0.055 -0.021 -0.026

**CC(C)/C=C/C=C/CN**

Energy above the relaxed shape: 7.223 eV

24
positions, forces
C -1.292 -2.746 -1.861 5.151 1.194 -3.634
C -1.491 -1.865 -0.658 2.376 -6.467 1.935
C -1.688 -2.967 0.598 -2.770 1.947 -2.609
C -0.328 -1.160 -0.302 4.060 6.785 1.031
C -0.092 0.315 -0.143 -15.515 -9.047 -4.383
C 0.903 1.015 0.043 3.650 10.856 2.814
C 0.777 2.460 0.349 2.167 -4.474 -1.835
C 2.069 3.164 0.531 -10.602 10.106 -0.185
N 1.745 4.230 1.730 -11.355 -12.373 -1.970
H -0.848 -2.038 -2.779 -1.763 -1.652 1.864
H -0.350 -3.467 -1.886 -1.424 1.496 1.150
H -1.987 -3.446 -2.219 -1.835 -0.180 -0.225
H -2.308 -1.326 -0.683 -4.056 2.886 -0.443
H -2.006 -2.318 1.410 0.542 -0.638 0.591
H -2.553 -3.629 0.295 1.004 0.554 0.474
H -0.781 -3.497 0.607 1.000 -0.609 0.776
H 0.638 -1.559 -0.118 0.517 -1.741 -0.043
H -1.197 0.794 -0.433 2.801 -0.436 1.038
H 1.710 0.474 0.191 4.748 -1.690 0.790
H -0.156 2.939 0.099 0.032 0.209 0.262
H 2.775 2.643 0.722 8.843 -6.517 2.143
H 2.191 3.946 -0.214 0.553 -0.619 -0.721
H 2.401 4.742 1.866 10.419 7.476 2.846
H 1.427 3.502 2.516 1.457 2.935 -1.666

**CC(=O)NN(C(=O)O)c1ccco1**

Energy above the relaxed shape: 1.028 eV

21
positions, forces
C 0.436 -1.441 2.102 -1.271 0.058 0.865
C -0.397 -0.222 2.501 1.962 -0.183 -4.909
O -0.517 0.207 3.582 -0.958 0.774 2.684
N -0.723 0.590 1.359 0.234 -0.546 1.245
N -0.744 0.100 0.065 -0.320 0.329 1.237
C -1.706 -0.818 -0.275 -0.938 0.387 4.701
O -2.534 -1.208 0.575 1.397 0.489 -2.570
O -1.501 -1.210 -1.478 -1.890 -2.448 -2.572
C 0.197 0.608 -0.807 -2.725 2.882 -1.974
C 0.084 1.600 -1.801 3.142 -3.880 2.175
C 1.347 1.565 -2.434 0.907 0.534 0.244
C 2.139 0.680 -1.739 -2.365 1.040 -0.828
O 1.367 0.095 -0.785 3.441 -1.815 0.374
H -0.261 -2.217 1.721 0.807 0.275 0.195
H 1.253 -1.203 1.436 -0.236 0.134 -0.481
H 0.874 -1.678 3.050 0.179 -0.896 0.380
H -1.410 1.273 1.586 -0.598 0.537 -0.150
H -2.223 -1.881 -1.653 1.181 0.959 0.047
H -0.725 2.148 -1.961 -3.145 2.190 -0.867
H 1.701 2.215 -3.221 -0.098 -0.180 0.003
H 3.104 0.348 -1.929 1.293 -0.640 0.200